Isomers (computed, gas phase, 298.15 K)

C7H9F3O (±0.009 eV)

isomer: ΔH relative to the lowest isomer listed (eV)
FC(F)(F)O[C@@H]1[C@@H]2CCC[C@@H]21: 0.000
FC(F)(F)O[C@H]1[C@@H]2CCC[C@@H]21: 0.082

C18H25N3OS (±0.014 eV)

CC(C)[C@@]1(/C=N/c2nccs2)CCC[C@@]2(C#N)CCCOC[C@H]21: 0.000
CC(C)[C@@]1(/C=N/c2nccs2)CCC[C@]2(C#N)CCCOC[C@@H]21: 0.032
CC(C)[C@@]1(/C=N/c2nccs2)CCC[C@]2(C#N)CCCOC[C@H]21: 0.073
CC(C)[C@@]1(/C=N\c2nccs2)CCC[C@@]2(C#N)CCCOC[C@@H]21: 0.435

C5H9NOS (±0.008 eV)

C=CC/C(CS)=N/O: 0.000
C=CC/C(CS)=N\O: 0.004

C6H11NO2 (±0.008 eV)

C/N=C(\COC)[C@@H]1CO1: 0.000
C/N=C(/COC)[C@@H]1CO1: 0.007

C10H16O (±0.009 eV)

C=C(CO/C=C/C)C1CCC1: 0.000
C=C(CO/C=C\C)C1CCC1: 0.003

C12H11NO5 (±0.012 eV)

COc1ccc([C@@H]2C(=O)NC(=O)[C@H]2C(=O)O)cc1: 0.000
COc1ccc([C@@H]2C(=O)NC(=O)[C@@H]2C(=O)O)cc1: 0.113

C14H14N4O4S (±0.04 eV)

CC(C)(C(=O)N(C(=O)O)c1ccccc1C=O)c1nc(S)n[nH]1: 0.000
CCOc1cncc(Oc2ccc3nc[nH]c3c2)c1S(N)(=O)=O: 1.692
C=COC(=O)c1cccc([C@@H](C)c2nnncc2S(N)(=O)=O)c1: 3.049
O=[N+]([O-])c1cnc(OCCS[C@@H]2COc3ccncc3C2)nc1: 3.968
COC(=O)c1ccc([N+](=O)[O-])c(CSc2ccc(NN)cn2)c1: 4.151

C5H6N2O5 (±0.01 eV)

NC(=O)COC(=O)/C=C/[N+](=O)[O-]: 0.000
NC(=O)COC(=O)/C=C\[N+](=O)[O-]: 0.122